Electron affinities of radicals, computed (isolated molecules, 298.15 K, machine-learned potential, ±2 kJ/mol)

radical: anion; electron affinity (kJ/mol)
CN=C(C[O])C(F)(F)F: CN=C(C[O-])C(F)(F)F; 257